A molecule relaxed and distorted: computed positions (Å); atoms in the order of the SMILES, hydrogens last

## C#C[C@@H]1NC(=O)[C@H]1c1ccc(C(F)(F)F)cc1

Relaxed:
{"atoms": ["C", "C", "C", "N", "C", "O", "C", "C", "C", "C", "C", "C", "F", "F", "F", "C", "C", "H", "H", "H", "H", "H", "H", "H", "H"],
 "positions": [[3.206, -0.364, -3.438], [2.086, -0.349, -2.993], [0.739, -0.333, -2.437], [-0.29, 0.272, -3.283], [-0.655, 1.243, -2.394], [-1.499, 2.097, -2.413], [0.426, 0.788, -1.394], [-0.018, 0.374, -0.024], [-1.097, 1.01, 0.589], [-1.49, 0.644, 1.869], [-0.807, -0.362, 2.542], [-1.194, -0.722, 3.945], [-2.485, -0.479, 4.188], [-0.974, -2.016, 4.207], [-0.489, -0.02, 4.845], [0.269, -1.004, 1.94], [0.661, -0.635, 0.661], [4.192, -0.375, -3.833], [0.463, -1.325, -2.082], [-0.62, 0.043, -4.206], [1.238, 1.514, -1.347], [-1.628, 1.788, 0.056], [-2.328, 1.136, 2.341], [0.794, -1.788, 2.466], [1.501, -1.132, 0.195]]}

9.822 eV higher:
{"atoms": ["C", "C", "C", "N", "C", "O", "C", "C", "C", "C", "C", "C", "F", "F", "F", "C", "C", "H", "H", "H", "H", "H", "H", "H", "H"],
 "positions": [[3.113, -0.431, -3.351], [1.995, -0.304, -3.082], [0.81, -0.352, -2.429], [-0.197, 0.417, -3.274], [-0.649, 1.12, -2.299], [-1.486, 1.983, -2.277], [0.6, 0.827, -1.271], [-0.166, 0.384, 0.025], [-1.047, 0.891, 0.468], [-1.476, 0.691, 1.875], [-0.84, -0.357, 2.582], [-1.179, -0.642, 4.021], [-2.528, -0.553, 4.218], [-0.777, -2.063, 4.066], [-0.48, 0.047, 4.76], [0.226, -1.037, 1.887], [0.743, -0.574, 0.715], [4.394, -0.345, -3.793], [0.392, -1.295, -2.203], [-0.654, 0.024, -4.179], [1.061, 1.489, -1.539], [-1.57, 1.813, 0.086], [-2.49, 1.09, 2.421], [0.676, -1.733, 2.399], [1.458, -1.046, 0.146]]}